Calculated isomers of C4H2FN3O3S (isolated molecules, 298.15 K, from a machine-learned potential, ±0.5 kcal/mol)

| isomer | ΔH relative to the lowest isomer listed (kcal/mol) |
| --- | --- |
| O=C[C@H](F)OC(=O)c1nnsn1 | 0.0 |
| N#Cc1c(F)noc1S(N)(=O)=O | 29.1 |